Enthalpies of isomers, calculated (isolated molecules, 298.15 K)

C6H8F2O3 (±0.2 kcal/mol):

isomer: enthalpy above the lowest of these (kcal/mol)
- COC(=O)/C=C(\O)CC(F)F: 0.0
- COC(=O)/C=C(/O)CC(F)F: 7.9

C4H10N2 (±0.16 kcal/mol):

- N/C=C\CCN: 0.0
- N/C=C/CCN: 1.8

C4H7BF2O2 (±0.19 kcal/mol):

- OB(O)C/C=C/C(F)F: 0.0
- OB(O)C/C=C\C(F)F: 0.8

C12H16FN (±0.6 kcal/mol):

- F[C@@H]1CCC[C@H](Cc2ccccc2)N1: 0.0
- N[C@H]1CC[C@H](c2ccc(F)cc2)CC1: 0.1
- CC(C)(C)CC(=N)c1ccc(F)cc1: 7.9
- CC(C)(C)C(=N)Cc1ccc(F)cc1: 9.0
- C=C(C)C[C@@H](CN)c1ccc(F)cc1: 18.8
- CN(/C=C/CF)CCc1ccccc1: 27.7
- CN(C)[C@@H]1CC[C@H]1c1ccc(F)cc1: 32.8
- FN1CCC(Cc2ccccc2)CC1: 43.9

C3H4N4O3 (±0.5 kcal/mol):

- NC(=O)c1noc(NO)n1: 0.0
- N#CCNC(=O)N[N+](=O)[O-]: 19.8
- [N-]=[N+]=NC(=O)CC[N+](=O)[O-]: 40.4
- O/N=C\COc1nnon1: 59.0

C7H10S (±0.18 kcal/mol):

- C=C(S)/C=C/C1CC1: 0.0
- C=C(S)/C=C\C1CC1: 1.4

C15H21N (±0.3 kcal/mol):

- C=C[C@@H](CC)C[C@H](C=C)c1ccc(N)cc1: 0.0
- C=C[C@@H](CC)C[C@@H](C=C)c1ccc(N)cc1: 1.1

C5H13N3O3S (±0.5 kcal/mol):

- CS(=O)(=O)[C@@H](N)C(=O)NCCN: 0.0
- CN(C)CNS(=O)(=O)CC(N)=O: 4.2
- CN(C)CS(=O)(=O)NCC(N)=O: 6.3
- NC[C@@H]1CCN[C@H](S(N)(=O)=O)O1: 15.5
- NC[C@@H]([C@@H]1CN1)[C@@H](O)S(N)(=O)=O: 29.8